Enthalpies of homolysis (computed, isolated molecules, 298.15 K, ±0.03 eV)

C#Cc1cccc(C(=O)OCBr)c1

bond	radicals formed	enthalpy of homolysis (eV)
C-C	[C]#C + O=C(OCBr)c1c[c]ccc1	6.056
C-H	[C]#Cc1cccc(C(=O)OCBr)c1 + [H]	5.710
C-H	C#Cc1cc[c]c(C(=O)OCBr)c1 + [H]	4.999
C-H	C#Cc1[c]c(C(=O)OCBr)ccc1 + [H]	4.992
C-H	C#Cc1[c]ccc(C(=O)OCBr)c1 + [H]	4.953
C-H	C#Cc1c[c]cc(C(=O)OCBr)c1 + [H]	4.918
C-C	C#Cc1c[c]ccc1 + O=[C]OCBr	4.708
C-H	C#Cc1cccc(C(=O)O[CH]Br)c1 + [H]	4.303
C-O	C#Cc1cccc([C]=O)c1 + [O]CBr	4.203
C-O	C#Cc1cccc(C([O])=O)c1 + [CH2]Br	3.769
C-Br	C#Cc1cccc(C(=O)O[CH2])c1 + [Br]	2.936

C#Cc1cccc(C(=O)OCC#N)c1

bond	radicals formed	enthalpy of homolysis (eV)
C-C	[C]#C + N#CCOC(=O)c1c[c]ccc1	6.054
C-H	[C]#Cc1cccc(C(=O)OCC#N)c1 + [H]	5.723
C-H	C#Cc1[c]c(C(=O)OCC#N)ccc1 + [H]	5.000
C-H	C#Cc1cc[c]c(C(=O)OCC#N)c1 + [H]	4.961
C-H	C#Cc1[c]ccc(C(=O)OCC#N)c1 + [H]	4.955
C-C	C#Cc1cccc(C(=O)O[CH2])c1 + [C]#N	4.942
C-H	C#Cc1c[c]cc(C(=O)OCC#N)c1 + [H]	4.920
C-C	C#Cc1c[c]ccc1 + N#CCO[C]=O	4.749
C-O	C#Cc1cccc([C]=O)c1 + N#CC[O]	4.368
C-H	C#Cc1cccc(C(=O)O[CH]C#N)c1 + [H]	3.917
C-O	C#Cc1cccc(C([O])=O)c1 + [CH2]C#N	3.328

C#Cc1cccc(C(=O)OCC(=O)OC)c1

bond	radicals formed	enthalpy of homolysis (eV)
C-C	[C]#C + COC(=O)COC(=O)c1c[c]ccc1	6.056
C-H	[C]#Cc1cccc(C(=O)OCC(=O)OC)c1 + [H]	5.693
C-H	C#Cc1[c]c(C(=O)OCC(=O)OC)ccc1 + [H]	4.990
C-H	C#Cc1cc[c]c(C(=O)OCC(=O)OC)c1 + [H]	4.954
C-H	C#Cc1[c]ccc(C(=O)OCC(=O)OC)c1 + [H]	4.948
C-H	C#Cc1c[c]cc(C(=O)OCC(=O)OC)c1 + [H]	4.912
C-C	C#Cc1c[c]ccc1 + COC(=O)CO[C]=O	4.723
C-O	C#Cc1cccc([C]=O)c1 + COC(=O)C[O]	4.433
C-O	C#Cc1cccc(C(=O)OC[C]=O)c1 + C[O]	4.357
C-H	C#Cc1cccc(C(=O)OCC(=O)O[CH2])c1 + [H]	4.339
C-H	C#Cc1cccc(C(=O)O[CH]C(=O)OC)c1 + [H]	4.017
C-C	C#Cc1cccc(C(=O)O[CH2])c1 + CO[C]=O	3.927
C-O	C#Cc1cccc(C(=O)OCC([O])=O)c1 + [CH3]	3.892
C-O	C#Cc1cccc(C([O])=O)c1 + [CH2]C(=O)OC	3.614

C#Cc1cccc(C(=O)OCC(C)=O)c1

bond	radicals formed	enthalpy of homolysis (eV)
C-C	[C]#C + CC(=O)COC(=O)c1c[c]ccc1	6.055
C-H	[C]#Cc1cccc(C(=O)OCC(C)=O)c1 + [H]	5.690
C-H	C#Cc1[c]c(C(=O)OCC(C)=O)ccc1 + [H]	4.991
C-H	C#Cc1cc[c]c(C(=O)OCC(C)=O)c1 + [H]	4.953
C-H	C#Cc1[c]ccc(C(=O)OCC(C)=O)c1 + [H]	4.948
C-H	C#Cc1c[c]cc(C(=O)OCC(C)=O)c1 + [H]	4.911
C-C	C#Cc1c[c]ccc1 + CC(=O)CO[C]=O	4.722
C-O	C#Cc1cccc([C]=O)c1 + CC(=O)C[O]	4.318
C-H	C#Cc1cccc(C(=O)OCC([CH2])=O)c1 + [H]	4.189
C-H	C#Cc1cccc(C(=O)O[CH]C(C)=O)c1 + [H]	3.875
C-C	C#Cc1cccc(C(=O)OC[C]=O)c1 + [CH3]	3.709
C-O	C#Cc1cccc(C([O])=O)c1 + [CH2]C(C)=O	3.566
C-C	C#Cc1cccc(C(=O)O[CH2])c1 + C[C]=O	3.526

C#Cc1cccc(C(=O)OCC(F)(F)F)c1

bond	radicals formed	enthalpy of homolysis (eV)
C-C	[C]#C + O=C(OCC(F)(F)F)c1c[c]ccc1	6.054
C-H	[C]#Cc1cccc(C(=O)OCC(F)(F)F)c1 + [H]	5.715
C-F	C#Cc1cccc(C(=O)OC[C](F)F)c1 + [F]	5.501
C-H	C#Cc1[c]c(C(=O)OCC(F)(F)F)ccc1 + [H]	5.000
C-H	C#Cc1cc[c]c(C(=O)OCC(F)(F)F)c1 + [H]	4.960
C-H	C#Cc1[c]ccc(C(=O)OCC(F)(F)F)c1 + [H]	4.953
C-H	C#Cc1c[c]cc(C(=O)OCC(F)(F)F)c1 + [H]	4.918
C-C	C#Cc1c[c]ccc1 + O=[C]OCC(F)(F)F	4.734
C-O	C#Cc1cccc([C]=O)c1 + [O]CC(F)(F)F	4.355
C-H	C#Cc1cccc(C(=O)O[CH]C(F)(F)F)c1 + [H]	4.326
C-C	C#Cc1cccc(C(=O)O[CH2])c1 + F[C](F)F	4.169
C-O	C#Cc1cccc(C([O])=O)c1 + [CH2]C(F)(F)F	3.822

C#Cc1cccc(C(=O)OCC)c1

bond	radicals formed	enthalpy of homolysis (eV)
C-C	[C]#C + CCOC(=O)c1c[c]ccc1	6.056
C-H	[C]#Cc1cccc(C(=O)OCC)c1 + [H]	5.690
C-H	C#Cc1[c]c(C(=O)OCC)ccc1 + [H]	4.986
C-H	C#Cc1cc[c]c(C(=O)OCC)c1 + [H]	4.950
C-H	C#Cc1[c]ccc(C(=O)OCC)c1 + [H]	4.948
C-H	C#Cc1c[c]cc(C(=O)OCC)c1 + [H]	4.909
C-C	C#Cc1c[c]ccc1 + CCO[C]=O	4.655
C-H	C#Cc1cccc(C(=O)OC[CH2])c1 + [H]	4.467
C-O	C#Cc1cccc([C]=O)c1 + CC[O]	4.379
C-H	C#Cc1cccc(C(=O)O[CH]C)c1 + [H]	4.236
C-C	C#Cc1cccc(C(=O)O[CH2])c1 + [CH3]	3.915
C-O	C#Cc1cccc(C([O])=O)c1 + [CH2]C	3.907

C#Cc1cccc(C(=O)OCC2CC2)c1

bond	radicals formed	enthalpy of homolysis (eV)
C-C	[C]#C + O=C(OCC1CC1)c1c[c]ccc1	6.055
C-H	[C]#Cc1cccc(C(=O)OCC2CC2)c1 + [H]	5.686
C-H	C#Cc1[c]c(C(=O)OCC2CC2)ccc1 + [H]	4.985
C-H	C#Cc1cc[c]c(C(=O)OCC2CC2)c1 + [H]	4.948
C-H	C#Cc1[c]ccc(C(=O)OCC2CC2)c1 + [H]	4.946
C-H	C#Cc1c[c]cc(C(=O)OCC2CC2)c1 + [H]	4.907
C-H	C#Cc1cccc(C(=O)OCC2[CH]C2)c1 + [H]	4.723
C-H	C#Cc1cccc(C(=O)OC[C]2CC2)c1 + [H]	4.657
C-C	C#Cc1c[c]ccc1 + O=[C]OCC1CC1	4.648
C-O	C#Cc1cccc([C]=O)c1 + [O]CC1CC1	4.360
C-C	C#Cc1cccc(C(=O)O[CH2])c1 + [CH]1CC1	4.284
C-H	C#Cc1cccc(C(=O)O[CH]C2CC2)c1 + [H]	4.165
C-O	C#Cc1cccc(C([O])=O)c1 + [CH2]C1CC1	3.796

C#Cc1cccc(C(=O)OCC=O)c1

bond	radicals formed	enthalpy of homolysis (eV)
C-C	[C]#C + O=CCOC(=O)c1c[c]ccc1	6.055
C-H	[C]#Cc1cccc(C(=O)OCC=O)c1 + [H]	5.696
C-H	C#Cc1[c]c(C(=O)OCC=O)ccc1 + [H]	4.989
C-H	C#Cc1cc[c]c(C(=O)OCC=O)c1 + [H]	4.953
C-H	C#Cc1[c]ccc(C(=O)OCC=O)c1 + [H]	4.950
C-H	C#Cc1c[c]cc(C(=O)OCC=O)c1 + [H]	4.913
C-C	C#Cc1c[c]ccc1 + O=[C]OCC=O	4.730
C-O	C#Cc1cccc([C]=O)c1 + [O]CC=O	4.351
C-H	C#Cc1cccc(C(=O)OC[C]=O)c1 + [H]	3.881
C-H	C#Cc1cccc(C(=O)O[CH]C=O)c1 + [H]	3.826
C-C	C#Cc1cccc(C(=O)O[CH2])c1 + [CH]=O	3.490
C-O	C#Cc1cccc(C([O])=O)c1 + [CH2]C=O	3.475